**Bond lengths and angles of OC[C@@H]1CC[C@H]([C@@H]2CO2)C1 (computed, gas phase, atoms numbered as in the SMILES, hydrogens last)**

| bond | length (Å) |
| --- | --- |
| O1-C2 | 1.415 |
| C2-C3 | 1.526 |
| C3-C4 | 1.534 |
| C4-C5 | 1.529 |
| C5-C6 | 1.538 |
| C6-C7 | 1.505 |
| C7-C8 | 1.461 |
| C8-O9 | 1.437 |
| C6-C10 | 1.553 |
| C10-C3 | 1.541 |
| O9-C7 | 1.438 |

| angle | value (degrees) |
| --- | --- |
| O1-C2-C3 | 115.2 |
| C2-C3-C4 | 113.2 |
| C2-C3-C10 | 113.2 |
| C4-C3-C10 | 103.9 |
| C3-C4-C5 | 104.7 |
| C4-C5-C6 | 104.8 |
| C5-C6-C7 | 115.4 |
| C5-C6-C10 | 105.8 |
| C7-C6-C10 | 110.5 |
| C6-C7-C8 | 124.5 |
| C6-C7-O9 | 115.9 |
| C8-C7-O9 | 59.4 |
| C7-C8-O9 | 59.5 |
| C8-O9-C7 | 61.1 |